# Calculated proton affinities of O=C(OCBr)C(O)Cl (isolated molecules, 298.15 K, ±1.9 kJ/mol)

ion formed: atom; proton affinity (kJ/mol)
- OC(Cl)C(=[OH+])OCBr: O; 781
- O=C([OH+]CBr)C(O)Cl: O; 699